Bond lengths and angles of CNS(=O)(=O)CO, calculated (isolated molecules, atoms numbered as in the SMILES, hydrogens last):

bond	length (Å)
C1-N2	1.459
N2-S3	1.624
S3=O4	1.430
S3=O5	1.426
S3-C6	1.789
C6-O7	1.398

angle	value (degrees)
C1-N2-S3	119.2
N2-S3-O4	106.2
N2-S3-O5	108.0
N2-S3-C6	106.8
O4-S3-O5	122.5
O4-S3-C6	105.4
O5-S3-C6	107.1
S3-C6-O7	110.4